Bonds broken and formed, calculated (isolated molecules, 298.15 K, bond dissociation enthalpies in kcal/mol, ±0.5 kcal/mol)

O=C(O)C(=O)CC1CC1 + [H][H] → O=CC(=O)O + CC1CC1
Broken: C-C in O=C(O)C(=O)CC1CC1 85.1, H-H in [H][H] 104.1
Formed: C-H in O=CC(=O)O 91.2, C-H in CC1CC1 98.5
ΔH = 189.2 - 189.7 = -0.5 kcal/mol

O=C(O)C(=O)COC(F)(F)F + Cl → O=C(O)C(=O)Cl + COC(F)(F)F
Broken: C-C in O=C(O)C(=O)COC(F)(F)F 82.9, Cl-H in Cl 103.0
Formed: C-Cl in O=C(O)C(=O)Cl 80.8, C-H in COC(F)(F)F 100.8
ΔH = 185.9 - 181.6 = 4.3 kcal/mol

O=C(O)C(=O)C[N+](=O)[O-] + [H][H] → O + O=CC(=O)C[N+](=O)[O-]
Broken: O-C in O=C(O)C(=O)C[N+](=O)[O-] 105.5, H-H in [H][H] 104.1
Formed: O-H in O 118.6, C-H in O=CC(=O)C[N+](=O)[O-] 87.1
ΔH = 209.6 - 205.7 = 3.9 kcal/mol